Relaxed molecules, calculated positions (Å). Atoms in the order of the SMILES, hydrogens last

C=C(C)CC#CCCO

atom  x (Å)   y (Å)   z (Å)
C1    -0.826  -0.816  -1.582
C2    -0.127  0.231   -2.017
C3    -0.175  0.702   -3.440
C4    0.787   1.045   -1.129
C5    0.828   0.630   0.269
C6    0.878   0.290   1.427
C7    0.823   -0.166  2.816
C8    -0.375  -1.089  3.022
O9    -1.597  -0.446  2.724
H10   -0.766  -1.145  -0.555
H11   -1.466  -1.369  -2.254
H12   -0.852  0.095   -4.033
H13   0.817   0.659   -3.894
H14   -0.504  1.741   -3.492
H15   1.799   1.010   -1.545
H16   0.480   2.094   -1.185
H17   0.733   0.693   3.481
H18   1.741   -0.696  3.074
H19   -0.434  -1.389  4.066
H20   -0.247  -1.988  2.411
H21   -1.520  -0.085  1.836

Bonds of each atom but hydrogen, with their lengths:
C1: C2 1.332, H10 1.080, H11 1.080
C2: C1 1.332, C3 1.500, C4 1.512
C3: C2 1.500, H12 1.086, H13 1.092, H14 1.091
C4: C2 1.512, C5 1.459, H15 1.095, H16 1.094
C5: C4 1.459, C6 1.208
C6: C5 1.208, C7 1.463
C7: C6 1.463, C8 1.526, H17 1.090, H18 1.091
C8: C7 1.526, O9 1.413, H19 1.088, H20 1.094
O9: C8 1.413, H21 0.962

FC/C=C/C=C\C=C/c1ccc(Cl)cc1

atom  x (Å)   y (Å)   z (Å)
F1    4.676   -0.434  -2.861
C2    4.034   -1.465  -3.524
C3    2.631   -1.621  -3.050
C4    2.066   -0.870  -2.095
C5    0.692   -1.057  -1.672
C6    0.043   -0.334  -0.733
C7    0.593   0.805   -0.027
C8    0.014   1.464   0.998
C9    -1.232  1.119   1.692
C10   -1.599  -0.201  1.975
C11   -2.783  -0.490  2.642
C12   -3.611  0.551   3.040
Cl13  -5.087  0.199   3.871
C14   -3.261  1.874   2.797
C15   -2.073  2.146   2.134
H16   4.061   -1.237  -4.592
H17   4.609   -2.376  -3.352
H18   2.061   -2.406  -3.536
H19   2.663   -0.101  -1.625
H20   0.149   -1.858  -2.162
H21   -0.984  -0.600  -0.517
H22   1.534   1.200   -0.386
H23   0.504   2.365   1.348
H24   -0.940  -1.010  1.697
H25   -3.059  -1.510  2.864
H26   -3.910  2.672   3.126
H27   -1.795  3.175   1.945

Bonds of each atom but hydrogen, with their lengths:
F1: C2 1.384
C2: F1 1.384, C3 1.489, H16 1.092, H17 1.091
C3: C2 1.489, C4 1.340, H18 1.085
C4: C3 1.340, C5 1.450, H19 1.081
C5: C4 1.450, C6 1.351, H20 1.085
C6: C5 1.351, C7 1.449, H21 1.083
C7: C6 1.449, C8 1.349, H22 1.082
C8: C7 1.349, C9 1.467, H23 1.084
C9: C8 1.467, C10 1.399, C15 1.399
C10: C9 1.399, C11 1.389, H24 1.080
C11: C10 1.389, C12 1.388, H25 1.080
C12: C11 1.388, Cl13 1.730, C14 1.390
Cl13: C12 1.730
C14: C12 1.390, C15 1.387, H26 1.080
C15: C9 1.399, C14 1.387, H27 1.083

C#C[C@@H]1NC(=O)[C@@H]1Cc1ccccc1

atom  x (Å)   y (Å)   z (Å)
C1    -1.919  2.416   -1.015
C2    -2.041  1.402   -0.375
C3    -2.240  0.193   0.414
N4    -2.964  0.413   1.673
C5    -1.892  0.141   2.485
O6    -1.722  0.233   3.670
C7    -1.034  -0.296  1.288
C8    0.324   0.369   1.152
C9    1.120   -0.181  -0.002
C10   1.335   0.569   -1.157
C11   2.057   0.041   -2.224
C12   2.573   -1.247  -2.148
C13   2.368   -2.003  -0.998
C14   1.648   -1.472  0.064
H15   -1.809  3.308   -1.581
H16   -2.684  -0.587  -0.204
H17   -3.794  0.954   1.851
H18   -0.941  -1.381  1.247
H19   0.197   1.446   1.046
H20   0.859   0.197   2.088
H21   0.931   1.570   -1.221
H22   2.217   0.637   -3.111
H23   3.133   -1.657  -2.976
H24   2.775   -3.002  -0.927
H25   1.502   -2.062  0.960

Bonds of each atom but hydrogen, with their lengths:
C1: C2 1.205, H15 1.062
C2: C1 1.205, C3 1.457
C3: C2 1.457, N4 1.469, C7 1.568, H16 1.090
N4: C3 1.469, C5 1.372, H17 1.007
C5: N4 1.372, O6 1.201, C7 1.536
O6: C5 1.201
C7: C3 1.568, C5 1.536, C8 1.518, H18 1.090
C8: C7 1.518, C9 1.506, H19 1.090, H20 1.092
C9: C8 1.506, C10 1.394, C14 1.396
C10: C9 1.394, C11 1.392, H21 1.081
C11: C10 1.392, C12 1.390, H22 1.081
C12: C11 1.390, C13 1.391, H23 1.080
C13: C12 1.391, C14 1.389, H24 1.081
C14: C9 1.396, C13 1.389, H25 1.083